# Bonds broken and formed, computed (gas phase, 298.15 K, bond dissociation enthalpies in kJ/mol, ±1.9 kJ/mol)

COC(O)CCN + C → CO + COCCCN; broken O-C in COC(O)CCN 422.1, C-H in C 438.0; formed O-C in CO 384.1, C-H in COCCCN 397.0; ΔH 860.1 - 781.1 = 79.0 kJ/mol